Enthalpies of isomers, calculated (isolated molecules, 298.15 K)

C3H8BNO6 (±0.009 eV):

isomer                                ΔH relative to the lowest isomer listed (eV)
O=[N+]([O-])C[C@@H](O)[C@H](O)B(O)O   0.005
O=[N+]([O-])C[C@@H](O)[C@@H](O)B(O)O  0.000

C19H33NO2 (±0.014 eV):

isomer                                             ΔH relative to the lowest isomer listed (eV)
CCO[C@@]12CCCCC[C@H]1CCC[C@@H]2C(=O)[C@@H]1CCCNC1  0.179
CCO[C@@]12CCCCC[C@@H]1CCC[C@@H]2C(=O)[C@H]1CCCNC1  0.036
CCO[C@@]12CCCCC[C@@H]1CCC[C@H]2C(=O)[C@@H]1CCCNC1  0.121
CCO[C@@]12CCCCC[C@@H]1CCC[C@H]2C(=O)[C@H]1CCCNC1   0.000

C2H4ClN3 (±0.013 eV):

isomer                  ΔH relative to the lowest isomer listed (eV)
C[C@@H](Cl)N=[N+]=[N-]  0.187
Cl[C@@H]1CN=NN1         0.000

C10H11N3O2 (±0.011 eV):

isomer                             ΔH relative to the lowest isomer listed (eV)
N[C@@H]1CNc2c(ccc3nocc23)[C@H]1O   0.064
N[C@@H]1CNc2c(ccc3nocc23)[C@@H]1O  0.000

C9H12FNO2 (±0.02 eV):

isomer                         ΔH relative to the lowest isomer listed (eV)
CO[C@@](O)(CF)Cc1ccncc1        0.207
CN(CCF)C(=O)Cc1ccco1           0.347
O[C@H](CCF)[C@@H](O)c1ccncc1   0.000
O[C@@H](CF)[C@@H](O)Cc1ccncc1  0.015
CO[C@@](O)(CCF)c1ccncc1        0.146

C10H14O3 (±0.02 eV):

isomer                     ΔH relative to the lowest isomer listed (eV)
CC[C@@H](O)CC(=O)Cc1ccco1  0.474
CC(=O)Oc1ccc(C(C)(C)C)o1   0.000

C9H7N3O (±0.02 eV):

isomer                          ΔH relative to the lowest isomer listed (eV)
N#CCC(=O)/N=C/c1ccncc1          0.000
N#C[C@@H]1NC(=O)[C@H]1c1ccncc1  0.030

C15H14O (±0.011 eV):

isomer                     ΔH relative to the lowest isomer listed (eV)
O/C=C/c1cccc(Cc2ccccc2)c1  0.053
O/C=C\c1cccc(Cc2ccccc2)c1  0.000